**Conformers, calculated (isolated molecules, atoms numbered as in the SMILES, hydrogens last, ±0.4 kJ/mol)**

**C=C[C@@H](OC/C=C\C(F)(F)F)[Si](C)(C)C**

conformer: shape | energy above the lowest (kJ/mol)
1: C1-C2-C3-O4 -16°; C2-C3-O4-C5 -78°; C3-O4-C5-C6 -78°; O4-C5-C6-C7 130°; C6-C7-C8-F9 56° | 0.00
2: C1-C2-C3-O4 -17°; C2-C3-O4-C5 -76°; C3-O4-C5-C6 178°; O4-C5-C6-C7 -152°; C6-C7-C8-F9 -162° | 1.11
3: C1-C2-C3-O4 136°; C2-C3-O4-C5 -68°; C3-O4-C5-C6 -179°; O4-C5-C6-C7 147°; C6-C7-C8-F9 168° | 2.61
4: C1-C2-C3-O4 -16°; C2-C3-O4-C5 -78°; C3-O4-C5-C6 -81°; O4-C5-C6-C7 123°; C6-C7-C8-F9 -114° | 3.46
5: C1-C2-C3-O4 -18°; C2-C3-O4-C5 -77°; C3-O4-C5-C6 175°; O4-C5-C6-C7 -6°; C6-C7-C8-F9 65° | 7.26

**C=C[C@@H](OC/C=C\C(F)(F)F)c1ccco1**

1: C1-C2-C3-O4 121°; C2-C3-O4-C5 -179°; C3-O4-C5-C6 -86°; O4-C5-C6-C7 151°; C6-C7-C8-F9 167° | 0.00
2: C1-C2-C3-O4 124°; C2-C3-O4-C5 -163°; C3-O4-C5-C6 81°; O4-C5-C6-C7 -133°; C6-C7-C8-F9 -49° | 0.34
3: C1-C2-C3-O4 1°; C2-C3-O4-C5 -171°; C3-O4-C5-C6 179°; O4-C5-C6-C7 -150°; C6-C7-C8-F9 -163° | 1.44
4: C1-C2-C3-O4 123°; C2-C3-O4-C5 -175°; C3-O4-C5-C6 178°; O4-C5-C6-C7 161°; C6-C7-C8-F9 155° | 1.76
5: C1-C2-C3-O4 7°; C2-C3-O4-C5 79°; C3-O4-C5-C6 -172°; O4-C5-C6-C7 141°; C6-C7-C8-F9 51° | 2.18

**C=C[C@@H](OC/C=C\C(F)F)C(F)F**

1: C1-C2-C3-O4 124°; C2-C3-O4-C5 -65°; C3-O4-C5-C6 -70°; O4-C5-C6-C7 -36°; C6-C7-C8-F9 -144° | 0.00
2: C1-C2-C3-O4 -13°; C2-C3-O4-C5 -77°; C3-O4-C5-C6 -75°; O4-C5-C6-C7 -39°; C6-C7-C8-F9 -137° | 4.72
3: C1-C2-C3-O4 123°; C2-C3-O4-C5 -65°; C3-O4-C5-C6 -157°; O4-C5-C6-C7 45°; C6-C7-C8-F9 166° | 5.44
4: C1-C2-C3-O4 118°; C2-C3-O4-C5 -85°; C3-O4-C5-C6 -78°; O4-C5-C6-C7 134°; C6-C7-C8-F9 52° | 5.45
5: C1-C2-C3-O4 -10°; C2-C3-O4-C5 -84°; C3-O4-C5-C6 175°; O4-C5-C6-C7 147°; C6-C7-C8-F9 60° | 5.49

**C=C[C@@H](OC/C=C\C(F)F)[S@](C)=O**

1: C1-C2-C3-O4 -2°; C2-C3-O4-C5 -159°; C3-O4-C5-C6 66°; O4-C5-C6-C7 -119°; C6-C7-C8-F9 -110° | 0.00
2: C1-C2-C3-O4 160°; C2-C3-O4-C5 -160°; C3-O4-C5-C6 65°; O4-C5-C6-C7 -113°; C6-C7-C8-F9 125° | 3.06
3: C1-C2-C3-O4 5°; C2-C3-O4-C5 -152°; C3-O4-C5-C6 174°; O4-C5-C6-C7 5°; C6-C7-C8-F9 -98° | 7.81
4: C1-C2-C3-O4 154°; C2-C3-O4-C5 -155°; C3-O4-C5-C6 -171°; O4-C5-C6-C7 -3°; C6-C7-C8-F9 -152° | 11.10